## Calculated conformers (isolated molecules, atoms numbered as in the SMILES, hydrogens last, ±0.1 kcal/mol)

### CP(C)O[C@]1(C(F)(F)F)[C@H](/N=N/c2cnncn2)NCS[C@H]1F

conformer: shape, energy above the lowest (kcal/mol)
1: C1-P2-O4-C5 116°; P2-O4-C5-C6 -79°; O4-C5-C6-F7 -43°; C5-C10-N11-N12 119°; N11-N12-C13-C14 -21°; O4 on C5 axial; C6 on C5 equatorial; N11 on C10 equatorial; F23 on C22 axial, 0.00
2: C1-P2-O4-C5 120°; P2-O4-C5-C6 -86°; O4-C5-C6-F7 -36°; C5-C10-N11-N12 -135°; N11-N12-C13-C14 -33°; O4 on C5 axial; C6 on C5 equatorial; N11 on C10 equatorial; F23 on C22 axial, 2.46
3: C1-P2-O4-C5 118°; P2-O4-C5-C6 -78°; O4-C5-C6-F7 -51°; C5-C10-N11-N12 113°; N11-N12-C13-C14 -33°, 2.87
4: C1-P2-O4-C5 120°; P2-O4-C5-C6 -86°; O4-C5-C6-F7 -44°; C5-C10-N11-N12 135°; N11-N12-C13-C14 37°; O4 on C5 axial; C6 on C5 equatorial; N11 on C10 equatorial; F23 on C22 axial, 5.10

### CP(C)O[C@]1(C(F)(F)F)[C@@H](/N=N/c2cnncn2)NCS[C@@H]1F

1: C1-P2-O4-C5 -132°; P2-O4-C5-C6 -81°; O4-C5-C6-F7 -37°; C5-C10-N11-N12 -107°; N11-N12-C13-C14 -35°; O4 on C5 equatorial; C6 on C5 axial; N11 on C10 equatorial; F23 on C22 axial, 0.00
2: C1-P2-O4-C5 -135°; P2-O4-C5-C6 -81°; O4-C5-C6-F7 81°; C5-C10-N11-N12 -104°; N11-N12-C13-C14 35°; O4 on C5 equatorial; C6 on C5 axial; N11 on C10 equatorial; F23 on C22 axial, 0.44
3: C1-P2-O4-C5 123°; P2-O4-C5-C6 -79°; O4-C5-C6-F7 78°; C5-C10-N11-N12 113°; N11-N12-C13-C14 134°; O4 on C5 equatorial; C6 on C5 axial; N11 on C10 equatorial; F23 on C22 axial, 1.93
4: C1-P2-O4-C5 -139°; P2-O4-C5-C6 -81°; O4-C5-C6-F7 -163°; C5-C10-N11-N12 -114°; N11-N12-C13-C14 -39°; O4 on C5 equatorial; C6 on C5 axial; N11 on C10 equatorial; F23 on C22 axial, 4.68
5: C1-P2-O4-C5 114°; P2-O4-C5-C6 172°; O4-C5-C6-F7 -49°; C5-C10-N11-N12 -84°; N11-N12-C13-C14 -27°; O4 on C5 equatorial; C6 on C5 axial; N11 on C10 equatorial; F23 on C22 axial, 5.35

### CP(C)O[C@H]1[C@H](C#N)[C@H](C#Cc2cnco2)[C@@H]2N[C@@H]3CCC[C@]321

1: C1-P2-O4-C5 -100°; P2-O4-C5-C6 125°, 0.00
2: C1-P2-O4-C5 -103°; P2-O4-C5-C6 110°, 0.13
3: C1-P2-O4-C5 -93°; P2-O4-C5-C6 109°, 0.62
4: C1-P2-O4-C5 -93°; P2-O4-C5-C6 107°, 0.65
5: C1-P2-O4-C5 -165°; P2-O4-C5-C6 81°, 0.74

### CP(C)O[C@H]1[C@H](C#N)[C@@H](C#Cc2cnco2)[C@H]2N[C@H]3CCC[C@]132

1: C1-P2-O4-C5 -150°; P2-O4-C5-C6 153°, 0.00
2: C1-P2-O4-C5 150°; P2-O4-C5-C6 112°, 0.27
3: C1-P2-O4-C5 147°; P2-O4-C5-C6 165°, 0.56
4: C1-P2-O4-C5 153°; P2-O4-C5-C6 166°, 1.30
5: C1-P2-O4-C5 -108°; P2-O4-C5-C6 124°, 1.45